Computed deprotonation enthalpies (gas phase, 298.15 K, ±0.5 kcal/mol)

**C#CCNCOC**

{"ion_formed": "[C-]#CCNCOC", "atom": "C", "deprotonation_enthalpy_kcal_per_mol": 375.2}
{"ion_formed": "C#CC[N-]COC", "atom": "N", "deprotonation_enthalpy_kcal_per_mol": 376.2}

**C#CCNCOC(C)=O**

{"ion_formed": "C#CCNCOC([CH2-])=O", "atom": "C", "deprotonation_enthalpy_kcal_per_mol": 365.7}
{"ion_formed": "[C-]#CCNCOC(C)=O", "atom": "C", "deprotonation_enthalpy_kcal_per_mol": 370.8}

**C#CCNCS**

{"ion_formed": "C#CCNC[S-]", "atom": "S", "deprotonation_enthalpy_kcal_per_mol": 347.4}
{"ion_formed": "[C-]#CCNCS", "atom": "C", "deprotonation_enthalpy_kcal_per_mol": 370.3}

**C#CCNCS(C)(=O)=O**

{"ion_formed": "C#CCNCS([CH2-])(=O)=O", "atom": "C", "deprotonation_enthalpy_kcal_per_mol": 360.6}
{"ion_formed": "C#CC[N-]CS(C)(=O)=O", "atom": "N", "deprotonation_enthalpy_kcal_per_mol": 361.9}
{"ion_formed": "C#CCN[CH-]S(C)(=O)=O", "atom": "C", "deprotonation_enthalpy_kcal_per_mol": 366.0}
{"ion_formed": "[C-]#CCNCS(C)(=O)=O", "atom": "C", "deprotonation_enthalpy_kcal_per_mol": 367.2}

**C#CCNCSC**

{"ion_formed": "[C-]#CCNCSC", "atom": "C", "deprotonation_enthalpy_kcal_per_mol": 373.8}

**C1CC1CNCC1CC1**

{"ion_formed": "C1CC1C[N-]CC1CC1", "atom": "N", "deprotonation_enthalpy_kcal_per_mol": 385.9}

**C=CCNCC#N**

{"ion_formed": "C=CCN[CH-]C#N", "atom": "C", "deprotonation_enthalpy_kcal_per_mol": 372.6}
{"ion_formed": "C=CC[N-]CC#N", "atom": "N", "deprotonation_enthalpy_kcal_per_mol": 372.9}

**C=CCNCC(=O)OC**

{"ion_formed": "C=CCN[CH-]C(=O)OC", "atom": "C", "deprotonation_enthalpy_kcal_per_mol": 369.1}
{"ion_formed": "C=CC[N-]CC(=O)OC", "atom": "N", "deprotonation_enthalpy_kcal_per_mol": 382.8}

**C=CCNCC(C)(C)C**

{"ion_formed": "C=CC[N-]CC(C)(C)C", "atom": "N", "deprotonation_enthalpy_kcal_per_mol": 383.3}

**C=CCNCC(C)=O**

{"ion_formed": "C=CCNCC([CH2-])=O", "atom": "C", "deprotonation_enthalpy_kcal_per_mol": 362.4}
{"ion_formed": "C=CCN[CH-]C(C)=O", "atom": "C", "deprotonation_enthalpy_kcal_per_mol": 362.9}
{"ion_formed": "C=CC[N-]CC(C)=O", "atom": "N", "deprotonation_enthalpy_kcal_per_mol": 378.9}

**C=CCNCC(F)(F)F**

{"ion_formed": "C=CC[N-]CC(F)(F)F", "atom": "N", "deprotonation_enthalpy_kcal_per_mol": 375.9}

**C=CCNCC=O**

{"ion_formed": "C=CCN[CH-]C=O", "atom": "C", "deprotonation_enthalpy_kcal_per_mol": 360.3}
{"ion_formed": "C=CC[N-]CC=O", "atom": "N", "deprotonation_enthalpy_kcal_per_mol": 376.2}